Computed bond strengths (gas phase, 298.15 K, from a machine-learned potential, ±0.5 kcal/mol)

CS(=O)(=O)c1ccc(CN)cn1

bond	radicals formed	bond dissociation enthalpy (kcal/mol)
C-S	[CH3] + NCc1ccc([S](=O)=O)nc1	72.9
C-N	[CH2]c1ccc(S(C)(=O)=O)nc1 + [NH2]	73.6
C-S	C[S](=O)=O + NCc1cc[c]nc1	77.1
C-H	CS(=O)(=O)c1ccc([CH]N)cn1 + [H]	79.4
C-C	CS(=O)(=O)c1cc[c]cn1 + [CH2]N	97.2
N-H	CS(=O)(=O)c1ccc(C[NH])cn1 + [H]	100.3
C-H	[CH2]S(=O)(=O)c1ccc(CN)cn1 + [H]	104.7
C-H	CS(=O)(=O)c1ccc(CN)[c]n1 + [H]	108.0
C-H	CS(=O)(=O)c1c[c]c(CN)cn1 + [H]	112.7
C-H	CS(=O)(=O)c1[c]cc(CN)cn1 + [H]	115.5

N#CC1C2CCCNC12

bond	radicals formed	bond dissociation enthalpy (kcal/mol)
N-H	N#CC1C2CCC[N]C12 + [H]	92.5
C-H	N#CC1C2CC[CH]NC12 + [H]	93.0
C-H	N#CC1C2[CH]CCNC12 + [H]	94.9
C-H	N#CC1[C]2NCCCC21 + [H]	98.0
C-H	N#CC1C2C[CH]CNC12 + [H]	99.5
C-H	N#C[C]1C2CCCNC12 + [H]	102.6
C-H	N#CC1[C]2CCCNC21 + [H]	105.3
C-C	[C]#N + [CH]1C2CCCNC12	131.0

CC(C)C1CCC(C(F)(F)F)CC1

bond	radicals formed	bond dissociation enthalpy (kcal/mol)
C-C	C[CH]C + FC(F)(F)C1CC[CH]CC1	85.8
C-C	[CH3] + C[CH]C1CCC(C(F)(F)F)CC1	87.0
C-H	C[C](C)C1CCC(C(F)(F)F)CC1 + [H]	96.5
C-H	CC(C)[C]1CCC(C(F)(F)F)CC1 + [H]	97.1
C-H	CC(C)C1[CH]CC(C(F)(F)F)CC1 + [H]	99.1
C-H	CC(C)C1CC[C](C(F)(F)F)CC1 + [H]	99.7
C-H	CC(C)C1C[CH]C(C(F)(F)F)CC1 + [H]	99.8
C-C	CC(C)C1CC[CH]CC1 + F[C](F)F	101.4
C-H	[CH2]C(C)C1CCC(C(F)(F)F)CC1 + [H]	101.5
C-F	CC(C)C1CCC([C](F)F)CC1 + [F]	128.0